## Computed deprotonation enthalpies (gas phase, 298.15 K, ±0.5 kcal/mol)

### CC(C)(C)CC(=O)NCS

ion formed: atom | deprotonation enthalpy (kcal/mol)
- CC(C)(C)CC(=O)NC[S-]: S | 343.6
- CC(C)(C)CC(=O)[N-]CS: N | 349.5
- CC(C)(C)[CH-]C(=O)NCS: C | 366.0

### CC(C)(C)CC(=O)NC[N+](=O)[O-]

- CC(C)(C)CC(=O)[N-]C[N+](=O)[O-]: N | 342.4
- CC(C)(C)CC(=O)N[CH-][N+](=O)[O-]: C | 344.4
- CC(C)(C)[CH-]C(=O)NC[N+](=O)[O-]: C | 360.2

### CC(C)(C)CC(=O)NCc1ccc(N)cc1

- CC(C)(C)CC(=O)[N-]Cc1ccc(N)cc1: N | 355.7
- CC(C)(C)CC(=O)NCc1ccc([NH-])cc1: N | 360.6
- CC(C)(C)[CH-]C(=O)NCc1ccc(N)cc1: C | 371.3

### CC(C)(C)CNC(=O)CC#N

- CC(C)(C)CNC(=O)[CH-]C#N: C | 344.0
- CC(C)(C)C[N-]C(=O)CC#N: N | 347.0

### CC(C)(C)CNC(=O)CC(F)(F)F

- CC(C)(C)C[N-]C(=O)CC(F)(F)F: N | 349.6
- CC(C)(C)CNC(=O)[CH-]C(F)(F)F: C | 355.4

### CC(C)(C)CNC(=O)CC(N)=O

- CC(C)(C)CNC(=O)CC([NH-])=O: N | 346.6
- CC(C)(C)C[N-]C(=O)CC(N)=O: N | 346.7
- CC(C)(C)CNC(=O)[CH-]C(N)=O: C | 347.7